Isomers of C7H9N3O3, calculated (isolated molecules, 298.15 K, ±0.02 eV)

isomer: enthalpy above the lowest of these (eV)
O=C(Nc1cnon1)[C@H]1CCCO1: 3.033
COC(=O)n1cnc(CC(C)=O)n1: 0.995
CNc1nc(O)cnc1C(=O)OC: 0.458
COc1cc(C(=O)O)nc(CN)n1: 0.426
CC(=O)Nc1coc(NC(C)=O)n1: 0.168
COC(=O)c1nc(NC(C)=O)c[nH]1: 0.000